**Reaction energies, computed (isolated molecules, 298.15 K, from a machine-learned potential, ±0.03 eV)**

reaction: type; ΔH (eV); Gibbs energy of reaction (eV)
CC(CCN)CC(=O)O = CC(C)CCN + carbon dioxide (O=C=O): loss of carbon dioxide; -0.244; -0.739
CC(CCN)CC(=O)O + methylamine (CN) = CNC(=O)CC(C)CCN + water (O): condensation of the acid with methylamine; -0.280; -0.246
CC(CCN)CC(=O)O + methane (C) = propionic acid (CCC(=O)O) + CCCCN: exchange of groups with methane; 0.200; 0.042
CC(CCN)CC(=O)O + methanol (CO) = COC(=O)CC(C)CCN + water (O): esterification with methanol; -0.167; -0.126
CC(CCN)CC(=O)O + chlorine (ClCl) = CC(CC(=O)O)C(Cl)CN + hydrogen chloride (Cl): chlorination of a saturated carbon; -1.394; -1.383
CC(CCN)CC(=O)O + chlorine (ClCl) = CC(CCN)C(Cl)C(=O)O + hydrogen chloride (Cl): chlorination of a saturated carbon; -1.094; -1.075
CC(CCN)CC(N)=O + methane (C) = CCC(C)CC(N)=O + methylamine (CN): exchange of groups with methane; 0.249; 0.094
CC(CCN)CC(N)=O + water (O) = CC(CCN)CC(=O)O + ammonia (N): hydrolysis of the C(=O)-N bond; 0.042; 0.038
CC(CCN)CC(N)=O + chlorine (ClCl) = NCCC(CCl)CC(N)=O + hydrogen chloride (Cl): chlorination of a saturated carbon; -1.202; -1.213
CC(CCN)CC(N)=O + methane (C) = ethane (CC) + NCCCCC(N)=O: exchange of groups with methane; 0.180; 0.134
CC(CCN)CC(N)=O + chlorine (ClCl) = CC(Cl)(CCN)CC(N)=O + hydrogen chloride (Cl): chlorination of a saturated carbon; -1.378; -1.360
CC(CCN)CCO + chlorine (ClCl) = CC(Cl)(CCN)CCO + hydrogen chloride (Cl): chlorination of a saturated carbon; -1.313; -1.326
CC(CCN)CCO + methane (C) = CC(C)CCN + ethanol (CCO): exchange of groups with methane; 0.179; 0.024
CC(CCN)CCO + methane (C) = CC(C)CCO + ethylamine (CCN): exchange of groups with methane; 0.184; 0.028
CC(CCN)CCO = CC(CC=O)CCN + hydrogen ([H][H]): loss of hydrogen from the alcohol; 0.745; 0.340
CC(CCN)CCO = C=CC(C)CCN + water (O): loss of water; 0.401; -0.140
CC(CCN)CCO + chlorine (ClCl) = CC(CCN)C(Cl)CO + hydrogen chloride (Cl): chlorination of a saturated carbon; -1.426; -1.382